Geometry (computed, gas phase, Å, at the energy minimum):

34
C12H20OS
H 1.2946 -1.3892 -2.1273
H -2.8901 1.4982 1.2006
H -3.0123 2.3962 -1.1378
H -1.0475 -0.9789 -1.6762
H -1.5245 -1.9077 2.4519
H 0.7618 -2.7162 2.2551
H 1.4072 -1.0834 2.3252
H 1.6904 1.6305 -2.2941
H -0.5786 -1.1448 3.7430
H 2.9166 0.4011 -2.5460
H 2.7949 -0.2697 -0.1833
H 1.2649 0.9167 1.3980
O -1.0790 0.0881 2.2317
C 0.9237 -0.3787 -2.3105
H 1.3530 -1.8398 -0.0201
H 0.6663 -0.3280 -3.3698
C 2.3184 0.6672 -0.4830
C 1.0470 0.9009 0.3308
C 2.0152 0.6370 -1.9784
H 3.0366 1.4595 -0.2669
C -2.5003 1.4619 -0.9131
H -1.3762 2.2706 0.7413
H -0.3379 -2.2737 0.1186
C -0.0341 -0.1478 0.0368
C -0.7048 -1.2079 2.6641
H -3.1971 0.6443 -1.1097
H -2.0235 -0.6995 0.5897
C 0.5627 -1.6796 1.9768
C 0.4190 -1.5598 0.4627
C -1.3251 0.1204 0.8353
H 0.6569 1.8870 0.0746
C -2.0308 1.4252 0.5312
S -1.1247 1.3657 -2.0761
C -0.3427 -0.1658 -1.4750
SMILES: C1CC[C@@]23CCCO[C@H]2CCS[C@H]3C1

34
C12H20OS
C -0.1507 0.9517 1.1712
C -1.5849 -2.0431 -0.6511
H -1.4747 2.4640 1.9836
H -3.4788 1.7709 0.5654
H -2.9574 0.5874 1.7767
S -0.6103 -3.2969 0.2507
C 0.9817 -1.0800 -0.0049
H -1.2297 2.5773 0.2527
H -0.1913 0.3824 2.1050
H 1.3861 2.2437 -0.6689
H 0.9732 -1.5341 -1.0031
O -2.5682 0.1325 -0.1883
C 1.3720 1.4267 -1.3937
H 0.4283 -1.8922 1.9444
C 2.5460 0.4812 -1.1230
H -1.6196 -1.0297 1.1821
H 0.7525 1.5569 1.2141
C 2.3415 -0.4022 0.1118
H 2.4119 0.1821 1.0317
H 2.6658 -0.1796 -1.9865
H -1.2326 -1.9377 -1.6762
H 3.4709 1.0535 -1.0361
H 1.5789 -2.8773 1.0394
C -1.5049 -0.7490 0.1249
C -0.1513 -0.0326 -0.0124
H -2.6101 -2.4065 -0.6671
H 3.1304 -1.1562 0.1550
C 0.7056 -2.2329 0.9463
C 0.0115 0.7245 -1.3395
H -0.0603 0.0080 -2.1630
H 1.5030 1.8905 -2.3727
C -2.6706 1.1006 0.8499
C -1.3733 1.8722 1.0720
H -0.7907 1.4438 -1.4905
SMILES: C1CC[C@@]23CCCO[C@H]2CSC[C@@H]3C1

36
C13H22S
H -1.3507 3.1837 0.1559
H -0.6926 -0.8015 2.2911
C -1.1190 -0.6650 -1.0489
H 1.4081 -0.5473 -1.9072
C -2.3035 1.8171 -1.1849
C 0.0698 0.0164 -0.3350
H -3.0718 1.5306 -0.4650
H -2.7314 2.5783 -1.8361
H 2.3371 -1.2727 1.9816
H 2.2340 1.8646 -0.2265
H -0.3537 2.7081 -1.2080
C -2.1402 -1.2699 -0.0838
H -0.7110 -1.4736 -1.6648
H 0.4245 1.7275 0.9418
C -0.3262 -1.5903 1.6287
H 0.7800 1.0711 -2.0950
H -1.1302 0.9843 1.1851
H 0.1746 -2.3218 2.2669
C 2.4360 0.9061 -0.7112
H 1.6861 0.3505 1.9717
C -1.4893 -2.2427 0.8939
H 3.3446 -0.9721 -0.2189
C 0.6839 -1.0230 0.6385
H -2.6391 -0.4754 0.4749
C 2.9983 -0.0784 0.3089
H -1.1153 -3.1088 0.3395
H 3.1783 1.1056 -1.4858
C -0.4129 1.2730 0.4139
C 1.9408 -0.4939 1.3258
H 3.8672 0.3476 0.8131
H -2.9129 -1.7706 -0.6677
H 1.0035 -1.8620 0.0026
C -1.0655 2.3345 -0.4704
C 1.1627 0.3683 -1.3571
S -1.9299 0.4178 -2.2658
H -2.2345 -2.6160 1.5982
SMILES: C1CC[C@@]23CCCS[C@@H]2CCC[C@@H]3C1

36
C13H22S
H -2.2327 -0.9687 0.6247
H 1.3249 -0.2947 2.1045
C 1.3815 0.9962 -0.1340
C 0.2448 0.0262 0.2379
H 0.0928 -2.1547 -2.5034
H -0.3885 0.4882 3.6420
H -0.7438 1.4545 -2.0806
H -0.2555 1.6846 2.3777
C 0.3445 -1.2947 -0.5615
H 1.2742 1.8874 0.4909
H -2.1188 -1.2504 -1.7969
H -1.6117 -0.4952 -3.2968
H -0.3748 -1.9966 -0.1285
H -2.5963 1.3725 2.4834
C -1.1071 0.7336 -0.0779
C 3.0379 -0.8004 -0.8073
S 1.9343 -2.1368 -0.2993
C 0.0158 -1.1680 -2.0466
C -1.3753 -0.5789 -2.2351
H -1.0027 1.7723 0.2557
C -1.4420 0.7865 -1.5694
H -2.4595 -0.3317 2.8619
H -3.1979 0.4700 0.4026
H 2.9123 -0.6043 -1.8734
C 2.8040 0.4593 0.0092
H 3.0328 0.2488 1.0545
C -2.2284 0.1156 0.7573
H -0.0660 -1.3190 1.9148
C -0.5589 0.6543 2.5781
H 0.7487 -0.5292 -2.5462
H -2.4339 1.2282 -1.6879
H 3.5031 1.2327 -0.3194
H 4.0465 -1.1845 -0.6602
C 0.2951 -0.2989 1.7527
H 1.2434 1.3318 -1.1654
C -2.0425 0.4638 2.2421
SMILES: C1CC[C@@]23CCCS[C@@H]2CCC[C@H]3C1

36
C13H22S
H 0.6916 -1.2225 -1.7321
H 1.6234 2.7115 -0.9115
C 1.0647 0.8062 -0.0841
S -0.9441 -2.6620 0.9199
H 2.0440 -1.7996 0.1866
C 0.1467 -1.2243 1.0374
H 1.8488 0.2703 -0.6350
C 2.3224 -0.2952 1.7536
C 0.5338 1.5625 -2.3786
H -2.3818 -1.3889 2.3321
C -0.4880 0.4264 -2.4847
C -1.4734 0.4894 0.3619
H 2.3129 -0.3639 2.8424
C -0.2442 -0.7111 -1.4861
H 1.4903 1.2056 -2.7723
H -1.7397 1.3121 -0.2992
H -0.1377 -0.7700 1.9933
C 0.7707 2.0292 -0.9394
C -2.4421 -1.7098 1.2895
C -2.6425 -0.5031 0.3779
H -3.5418 0.0229 0.7087
C -0.1429 -0.1656 -0.0540
H -1.4937 0.8253 -2.3350
H 0.8645 1.3152 2.0100
H -0.4730 0.0236 -3.4990
H 1.7795 -2.4016 1.8112
H -1.0298 -1.4585 -1.5763
H -2.8416 -0.8512 -0.6364
H -1.3551 0.9236 1.3599
C 1.6269 -1.5405 1.1611
H -0.0872 2.5862 -0.5573
H 3.3692 -0.2862 1.4466
H 2.3760 1.8292 1.2945
H -3.2790 -2.4011 1.2004
C 1.6454 1.0188 1.3057
H 0.2270 2.3969 -3.0117
SMILES: C1CC[C@@]23CCCS[C@H]2CCC[C@@H]3C1

31
C11H18OS
H -0.0357 -0.4471 -2.9310
C 1.8335 -1.0740 1.9943
H 0.3002 -2.3995 1.2844
C 1.2339 -1.9661 0.9152
H 2.7851 -0.6658 1.6388
H 1.2582 0.7110 3.1008
C 0.5712 0.9105 1.0868
H 1.3519 1.1715 -1.5823
H -2.2021 1.8382 0.1309
C 0.9838 -1.1709 -0.3617
C -1.7328 1.1654 0.8508
H -0.1129 2.0128 -1.1169
H -0.2096 1.2218 -3.4551
C -1.9205 0.4484 -2.4320
H -2.4302 1.0020 1.6726
C 0.8703 0.0611 2.3161
H 0.4876 -1.7955 -1.1071
O -0.5376 1.7796 1.3383
C 0.2882 1.0296 -1.3776
H -1.3663 -0.9576 0.9271
S -2.3675 -0.7344 -1.1415
H -2.4265 0.0904 -3.3275
C 0.1659 0.1046 -0.1563
C -0.4169 0.5316 -2.6342
H 1.9531 -0.8866 -0.7836
C -1.3098 -0.1517 0.1948
H 1.8965 -2.8033 0.6925
H 2.0524 -1.6481 2.8949
H -0.0667 -0.3578 2.6926
H 1.4315 1.5484 0.8655
H -2.3283 1.4314 -2.1897
SMILES: C1CC[C@@]23CCCS[C@@H]2CO[C@H]3C1